## Calculated tautomers (gas phase, 298.15 K, machine-learned potential, ±3 kJ/mol)

tautomer A	tautomer B	ΔH (A to B) (kJ/mol)	ΔG (A to B) (kJ/mol)
N#CCN=C(S)Nc1ccc([N+](=O)[O-])cc1	N#CCNC(=S)Nc1ccc([N+](=O)[O-])cc1	-33	-34
N#CCNC(S)=Nc1ccc([N+](=O)[O-])cc1	N#CCNC(=S)Nc1ccc([N+](=O)[O-])cc1	-23	-22
C=C(O)c1ccc2[nH]c(C3CC3)nc2c1	CC(=O)c1ccc2nc(C3CC3)[nH]c2c1	-64	-66
CC(=O)c1ccc2[nH]c(C3CC3)nc2c1	CC(=O)c1ccc2nc(C3CC3)[nH]c2c1	-1	0
CC(=O)C1C=CC2=NC(C3CC3)=NC2=C1	CC(=O)c1ccc2nc(C3CC3)[nH]c2c1	-146	-143
C=C(O)C1C=CC2=NC(C3CC3)=NC2=C1	CC(=O)c1ccc2nc(C3CC3)[nH]c2c1	-192	-192
O=P(O)(O)OC(O)=Cc1ccc(F)cc1	O=C(Cc1ccc(F)cc1)OP(=O)(O)O	-76	-73
O=[N+]([O-])c1ccc(C(O)=C(O)CC2CO2)cc1	O=C(CC1CO1)C(O)c1ccc([N+](=O)[O-])cc1	-23	-25
O=C(c1ccc([N+](=O)[O-])cc1)C(O)CC1CO1	O=C(CC1CO1)C(O)c1ccc([N+](=O)[O-])cc1	2	-1
O=[N+]([O-])c1ccc(C(O)C(O)=CC2CO2)cc1	O=C(CC1CO1)C(O)c1ccc([N+](=O)[O-])cc1	-33	-35